**Star of single atoms of C, C21, computed**

Start (Å):
C 0.02 4.92 -0.02
C -0.46 3.63 -0.03
C -0.90 2.13 0.12
C -1.35 0.87 -0.08
C -1.70 -0.43 -0.05
C -2.17 -1.77 -0.08
C -2.67 -3.10 -0.21
C -1.31 -2.94 -0.05
C -0.09 -2.06 -0.03
C 1.00 -1.15 -0.05
C 2.17 -0.31 0.03
C 3.33 0.55 0.06
C 4.43 1.35 -0.04
C 2.19 1.59 0.08
C 0.64 1.54 -0.02
C -2.10 1.49 -0.09
C -3.59 1.56 0.02
C -3.25 0.43 0.02
C 1.26 -2.85 0.05
C 2.42 -3.68 -0.00
C 2.14 -1.89 0.02

Relaxed: C21
Energy released: 36.6 eV, ±2%


**Star of single atoms of Ca and F, Ca10F10**

Start (Å):
Ca -0.64 5.51 0.03
F -1.37 3.29 -0.05
Ca -2.02 1.40 -0.01
F -2.74 -0.74 0.01
Ca -3.39 -2.89 -0.09
F -4.12 -4.98 0.03
Ca -1.94 -4.42 0.03
F -0.30 -3.11 0.09
Ca 1.67 -1.82 0.05
F 3.44 -0.49 0.03
Ca 5.06 0.83 0.03
F 6.99 2.06 0.01
Ca 3.35 2.25 0.06
F 0.99 2.39 0.04
Ca -3.28 2.37 -0.00
F -5.47 2.19 -0.03
Ca -5.06 0.76 -0.04
F 1.99 -4.48 0.06
Ca 3.76 -5.63 -0.01
F 3.43 -2.90 -0.01

Relaxed: Ca10F10
Energy released: 36.4 eV, ±2%

Relaxed positions (Å):
Ca (-0.55, 5.13, 0.70); F (-2.09, 3.71, 0.01); Ca (-1.84, 1.72, -1.12); F (-1.77, -0.20, -0.17); Ca (-3.23, -1.51, 0.62); F (-2.15, -3.25, 1.18); Ca (-0.32, -4.38, 1.11); F (1.36, -3.44, 2.06); Ca (2.91, -3.34, 0.55); F (4.02, -1.55, 0.26); Ca (4.84, 0.41, -0.09); F (6.77, 0.67, 0.34); Ca (2.04, 2.74, -1.14); F (0.12, 2.13, -1.84); Ca (-4.25, 4.14, -0.43); F (-5.95, 3.06, 0.29); Ca (-5.79, 1.00, -0.23); F (1.08, -4.01, -0.59); Ca (1.69, -6.19, -1.03); F (3.46, -5.25, -0.25)

Heated to 2200 K, 1.5 ps at each temperature: Ca9F10 and Ca


**Table of single atoms of Si, Si22**

Start (Å):
Si (-4.36, -2.80, -0.03); Si (-2.27, -2.91, -0.08); Si (-0.28, -2.88, 0.00); Si (1.90, -3.05, -0.03); Si (3.95, -2.94, 0.01); Si (4.33, -1.27, -0.02); Si (4.28, 0.81, 0.04); Si (4.34, 2.91, -0.02); Si (2.20, 2.89, -0.05); Si (0.33, 2.88, 0.02); Si (-1.91, 2.90, -0.03); Si (-3.90, 3.00, -0.00); Si (-4.39, 1.29, 0.08); Si (-4.38, -0.74, 0.01); Si (-4.35, -2.91, -2.21); Si (-4.34, -2.90, -4.38); Si (-4.34, 2.90, -2.14); Si (-4.33, 2.81, -4.34); Si (4.39, -2.91, -2.26); Si (4.27, -2.86, -4.35); Si (4.18, 2.86, -2.20); Si (4.29, 2.83, -4.32)

Relaxed: Si22
Energy released: 3164 kJ/mol, ±2%

Relaxed positions (Å):
Si (-3.42, -3.15, -1.32); Si (-1.16, -3.29, -0.67); Si (-0.10, -1.06, 0.24); Si (2.11, -2.03, 0.25); Si (3.87, -3.48, 0.34); Si (4.11, -1.67, -1.37); Si (3.05, 0.10, -0.45); Si (2.71, 2.21, 0.30); Si (0.54, 1.30, 0.07); Si (-1.36, 2.65, 0.65); Si (-0.34, 2.80, -1.88); Si (-1.72, 4.45, -0.97); Si (-2.79, 2.04, -1.10); Si (-2.49, -1.07, -0.81); Si (-1.88, -2.35, -2.95); Si (-1.67, 0.09, -2.77); Si (-3.64, 3.77, -2.34); Si (-1.95, 2.29, -3.50); Si (2.64, -3.39, -1.81); Si (0.59, -2.27, -1.92); Si (1.93, 1.97, -2.07); Si (0.58, 0.01, -2.17)